Reaction energies (computed, gas phase, 298.15 K, machine-learned potential, ±3 kJ/mol)

reaction	type	reaction enthalpy (kJ/mol)	ΔG (kJ/mol)
N#Cc1ccc(CC(Cl)CCl)cc1 + O (water) ⇌ N#Cc1ccc(CC(Cl)CO)cc1 + Cl (hydrogen chloride)	exchange of chlorine for hydroxyl	17.9	18.9
N#Cc1ccc(CC(Cl)CCl)cc1 + C (methane) ⇌ CCCl (chloroethane) + N#Cc1ccc(CCCl)cc1	exchange of groups with methane	21.5	8.0
N#Cc1ccc(CC(Cl)CCl)cc1 + C (methane) ⇌ CCc1ccc(C#N)cc1 + ClCCCl	exchange of groups with methane	24.6	12.0
N#Cc1ccc(CC(Cl)CCl)cc1 + ClCl (chlorine) ⇌ N#Cc1ccc(CC(Cl)CCl)cc1Cl + Cl (hydrogen chloride)	chlorination of the aromatic ring	-114.1	-111.1
N#Cc1ccc(CC(Cl)CCl)cc1 ⇌ N#Cc1ccc(C=CCCl)cc1 + Cl (hydrogen chloride)	loss of hydrogen chloride	58.7	10.1
N#Cc1ccc(CC(Cl)CCl)cc1 + O[N+](=O)[O-] (nitric acid) ⇌ N#Cc1ccc(CC(Cl)CCl)cc1[N+](=O)[O-] + O (water)	nitration of the aromatic ring with nitric acid	-97.7	-90.4
N#Cc1ccc(CC(Cl)CCl)cc1 + O[N+](=O)[O-] (nitric acid) ⇌ N#Cc1ccc(CC(Cl)CCl)c([N+](=O)[O-])c1 + O (water)	nitration of the aromatic ring with nitric acid	-104.1	-96.8
N#Cc1ccc(CC(Cl)CCl)cc1 + O (water) ⇌ N#Cc1ccc(CC(O)CCl)cc1 + Cl (hydrogen chloride)	exchange of chlorine for hydroxyl	14.4	15.7